# Computed geometry (gas phase, Å, at the energy minimum)

## COC(=O)CCc1cccc(O)c1, C10H12O3

Rotational constants (GHz): 1.223, 0.497, 0.426

25
C10H12O3
H -0.4146 1.7879 -2.2253
C 3.2762 -1.7857 0.3032
H -0.8994 0.8180 3.3860
H -3.6366 -0.7967 1.9250
H 3.5227 -2.8094 0.0476
H 0.5642 2.2202 -0.8276
H 0.0048 1.3831 1.3884
C 1.0965 0.3533 -1.7382
H 4.1716 -1.1705 0.3365
O -1.7047 0.3498 3.1551
C -2.1000 0.1515 -0.9591
C 1.9664 -0.0718 -0.5843
C -0.9958 0.8111 -0.4218
H 1.7670 0.7670 -2.4953
O 2.3992 -1.3316 -0.7335
C -3.0476 -0.4247 -0.1199
H -3.9037 -0.9316 -0.5428
H -2.2209 0.0948 -2.0331
H 2.7760 -1.7392 1.2666
C -2.9095 -0.3553 1.2595
H 0.6247 -0.5275 -2.1697
C -1.8083 0.3023 1.7950
O 2.2716 0.6272 0.3498
C -0.8575 0.8834 0.9634
C 0.0577 1.3945 -1.3253

## COC(=O)CCc1cccc(OC)c1, C11H14O3

Rotational constants (GHz): 0.893, 0.495, 0.389

28
C11H14O3
H 0.4663 -1.6895 4.0323
H 2.7472 0.9759 -1.6204
H -1.2739 -0.2302 -0.8297
H 2.4575 -1.3324 0.2570
C 1.3864 2.5510 -1.0775
H 1.9418 -1.2797 -2.2107
H -3.2984 0.7969 -1.1038
H -2.8270 0.5405 0.5918
O -0.6269 -2.2717 0.5809
H -0.4749 -2.8819 3.0913
H -4.0131 1.7997 0.1779
H 1.9673 -2.8972 -0.3870
C 0.5194 -1.9952 0.8360
C 0.7711 0.2264 -1.2523
C 1.1436 -1.2163 -1.4714
C -3.1129 1.2899 -0.1481
O 0.9619 -1.7724 2.0814
C -0.5411 0.5589 -0.9002
C 1.7322 1.2268 -1.3410
C -0.0421 -1.8851 3.0956
C 1.6254 -1.8805 -0.1802
C 0.0908 2.8842 -0.7225
C -0.8767 1.8823 -0.6321
O -2.1222 2.2925 -0.2725
H 0.2885 -1.7714 -1.8551
H 2.1339 3.3284 -1.1512
H -0.8287 -1.1546 2.9259
H -0.1954 3.9047 -0.5141

## COC(=O)CCc1cccc(SC)c1, C11H14O2S

Rotational constants (GHz): 0.764, 0.433, 0.327

28
C11H14O2S
S 1.6265 3.0814 0.2828
H -0.3149 0.9637 1.0515
H 1.6921 -3.2526 2.1155
H 0.4880 2.6508 2.3685
H -2.0516 0.0861 -2.7463
H -2.0516 -2.7946 0.2322
C 0.3515 2.3512 -1.9775
H 1.6768 1.3772 1.9922
C 1.4725 2.4449 1.9553
H 0.9783 3.1006 -2.4419
C -1.3808 -2.0138 -0.1337
H -0.6227 1.8090 -3.8000
C -0.3679 1.1603 -0.0084
O -0.0917 -1.4237 1.8168
C -1.2672 0.4163 -0.7758
H -3.0388 -0.7684 -0.6638
C 1.9586 -2.8886 1.1272
C -2.0953 -0.6621 -0.1287
H 2.6271 -3.5803 0.6288
O 0.7958 -2.8101 0.2952
H -1.0700 -2.2934 -1.1386
H 2.2215 2.9744 2.5390
C 0.4484 2.1204 -0.6014
H -2.3262 -0.3904 0.9005
C -1.3524 0.6522 -2.1445
C -0.1778 -2.0232 0.7735
H 2.4192 -1.9085 1.2196
C -0.5475 1.6210 -2.7380

## COC(=O)CCc1cccc([N+](=O)[O-])c1, C10H11NO4

Rotational constants (GHz): 1.135, 0.294, 0.286

26
C10H11NO4
H 1.0094 0.7284 -2.9658
H 0.4805 3.7617 0.4746
C 0.3376 -1.0228 2.3393
H -0.4899 0.5271 -2.0769
C -1.4003 -2.0492 1.0852
C -0.7600 -1.7615 -0.1088
O 1.9465 1.8641 -0.4558
O -3.1344 -3.0536 -0.0577
C 0.9988 -0.7226 1.1524
H 0.7705 -0.7328 3.2855
H -1.4133 -1.9419 3.2201
H 1.9385 -0.1889 1.1758
H -1.2155 -2.0672 -1.0390
H 2.2143 -0.6102 -1.2038
C 1.1451 -0.7268 -1.3723
C 0.9625 1.7732 -1.1468
C -0.8776 -1.6935 2.3183
O 0.0709 2.7605 -1.2980
C 0.4591 -1.0877 -0.0822
H 1.0062 -1.5308 -2.0948
C 0.3876 3.9646 -0.5886
N -2.6848 -2.7612 1.0407
H -0.4377 4.6392 -0.7817
C 0.5928 0.5660 -1.9692
O -3.2281 -3.0168 2.1049
H 1.3212 4.3829 -0.9551

## COC(=O)c1cccc(CCBr)c1, C10H11BrO2

Rotational constants (GHz): 1.426, 0.189, 0.170

24
C10H11BrO2
H 2.7978 -1.0568 -1.5542
H 3.1943 0.1628 0.5534
C 1.9661 -0.6169 -1.0228
H 0.2242 -0.0528 3.3742
H 1.9514 -0.4399 3.2488
C 0.6789 -0.7346 -1.5316
H 2.3623 1.7903 2.1978
C 1.2251 0.3640 3.3191
H 0.4959 -1.2610 -2.4554
C -3.2137 -0.9863 -3.0157
C -0.3854 -0.1599 -0.8397
C -1.7863 -0.2438 -1.3318
C 1.1286 0.6505 0.8646
C -0.1584 0.5257 0.3512
O -2.7386 0.2163 -0.7513
H -3.1251 -1.5184 -3.9556
H -1.0040 0.9659 0.8632
H -3.8465 -1.5322 -2.3214
H 0.6462 2.1607 2.3078
H -3.6294 0.0054 -3.1712
C 1.3647 1.3526 2.1752
C 2.1875 0.0693 0.1658
O -1.8805 -0.8905 -2.5033
Br 1.5450 1.2296 5.0329

## COC(=O)c1cccc(CCC(C)=O)c1, C12H14O3

Rotational constants (GHz): 1.227, 0.282, 0.263

29
C12H14O3
H 1.2410 5.0685 0.5231
C -0.4772 0.0883 -2.3980
H 2.0941 -3.7181 2.1136
C 2.0900 -3.4490 1.0577
H -2.1527 -1.4884 1.4666
H -0.4515 5.5068 0.2452
O -0.3097 3.1403 1.2842
C -0.2345 -2.4423 1.4612
H -0.3484 -0.0929 -3.4555
C -0.2441 1.3559 -1.8812
H 2.5879 -4.2123 0.4685
C -0.1769 2.9050 0.1074
C -1.0469 -0.7391 -0.1941
H 2.6307 -2.5059 0.9628
H -0.9441 0.7409 1.3715
C -0.4124 1.5770 -0.5152
C -0.8135 0.5348 0.3169
C -1.4407 -1.8609 0.7297
H -0.5579 -3.1217 2.2566
H 0.3426 -1.6542 1.9501
H -1.0347 -1.9415 -1.9651
C -0.8712 -0.9516 -1.5621
C 0.6829 -3.2472 0.5634
C 0.4516 5.1232 -0.2219
H 0.7506 5.7511 -1.0532
H 0.0629 2.1671 -2.5231
O 0.3005 -3.7109 -0.4886
O 0.2097 3.8307 -0.7850
H -1.9283 -2.6536 0.1646